# Conformers of c1nc2c([nH]1)NC[C@@H]1NCOC[C@H]1C2, computed (isolated molecules, atoms numbered as in the SMILES, hydrogens last, ±0.4 kJ/mol)

{"conformer": "1", "shape": "C7 on C8 equatorial; C14 on C13 equatorial", "relative_energy_kj_per_mol": 0.00}
{"conformer": "2", "shape": "C7 on C8 equatorial; C14 on C13 equatorial", "relative_energy_kj_per_mol": 13.52}
{"conformer": "3", "shape": "differs in other angles", "relative_energy_kj_per_mol": 27.08}